# Calculated enthalpies of homolysis (gas phase, 298.15 K, machine-learned potential, ±2 kJ/mol)

## FCC(F)C(F)F

bond: radicals formed; enthalpy of homolysis (kJ/mol)
C-F: F[CH]C(F)CF + [F]; 498
C-F: FC[CH]C(F)F + [F]; 468
C-F: [F] + [CH2]C(F)C(F)F; 464
C-H: FCC(F)[C](F)F + [H]; 428
C-H: FC[C](F)C(F)F + [H]; 421
C-H: F[CH]C(F)C(F)F + [H]; 419
C-C: [CH2]F + F[CH]C(F)F; 388
C-C: F[CH]CF + F[CH]F; 386

## CN(C)c1cc2cccc(C3CC3)c2[nH]1

C-H: CN(C)c1[c]c2cccc(C3CC3)c2[nH]1 + [H]; 501
C-C: CN(C)c1cc2ccc[c]c2[nH]1 + [CH]1CC1; 476
C-H: CN(C)c1cc2cc[c]c(C3CC3)c2[nH]1 + [H]; 474
C-H: CN(C)c1cc2[c]ccc(C3CC3)c2[nH]1 + [H]; 473
C-H: CN(C)c1cc2c[c]cc(C3CC3)c2[nH]1 + [H]; 472
C-H: CN(C)c1cc2cccc(C3[CH]C3)c2[nH]1 + [H]; 455
C-N: C[N]C + [c]1cc2cccc(C3CC3)c2[nH]1; 429
C-H: CN(C)c1cc2cccc([C]3CC3)c2[nH]1 + [H]; 404
C-H: [CH2]N(C)c1cc2cccc(C3CC3)c2[nH]1 + [H]; 380
N-H: CN(C)C1=Cc2cccc(C3CC3)c2[N]1 + [H]; 341
C-N: [CH3] + C[N]c1cc2cccc(C3CC3)c2[nH]1; 259

## C#CC1CCCCO1

C-H: [C]#CC1CCCCO1 + [H]; 554
C-C: [C]#C + [CH]1CCCCO1; 502
C-H: C#CC1[CH]CCCO1 + [H]; 422
C-H: C#CC1CC[CH]CO1 + [H]; 419
C-H: C#CC1C[CH]CCO1 + [H]; 416
C-H: C#CC1CCC[CH]O1 + [H]; 405
C-H: C#C[C]1CCCCO1 + [H]; 359

## CNCCN

N-H: CNCC[NH] + [H]; 415
N-H: C[N]CCN + [H]; 391
C-H: CN[CH]CN + [H]; 385
C-H: [CH2]NCCN + [H]; 383
C-H: CNC[CH]N + [H]; 380
C-N: [CH2]CNC + [NH2]; 361
C-N: C[NH] + [CH2]CN; 349
C-N: [CH3] + [NH]CCN; 338
C-C: [CH2]NC + [CH2]N; 315

## COC(F)CP(C)C

C-F: CO[CH]CP(C)C + [F]; 491
C-H: [CH2]P(C)CC(F)OC + [H]; 414
C-H: CO[C](F)CP(C)C + [H]; 412
C-H: [CH2]OC(F)CP(C)C + [H]; 412
C-H: COC(F)[CH]P(C)C + [H]; 409
C-O: C[O] + CP(C)C[CH]F; 397
C-C: CO[CH]F + [CH2]P(C)C; 368
C-O: [CH3] + CP(C)CC([O])F; 350
C-P: [CH2]C(F)OC + C[P]C; 315
C-P: COC(F)C[P]C + [CH3]; 314

## COC(=O)C(C)C(=O)O

O-H: COC(=O)C(C)C([O])=O + [H]; 461
C-O: COC(=O)C(C)[C]=O + [OH]; 455
C-H: [CH2]C(C(=O)O)C(=O)OC + [H]; 431
C-O: C[O] + CC([C]=O)C(=O)O; 421
C-H: [CH2]OC(=O)C(C)C(=O)O + [H]; 418
C-H: COC(=O)[C](C)C(=O)O + [H]; 386
C-O: [CH3] + CC(C([O])=O)C(=O)O; 372
C-C: CO[C]=O + C[CH]C(=O)O; 348
C-C: C[CH]C(=O)OC + O=[C]O; 346
C-C: COC(=O)[CH]C(=O)O + [CH3]; 342

## COc1cc(C(=O)O)[nH]n1

C-H: COc1[c]c(C(=O)O)[nH]n1 + [H]; 513
C-C: COc1c[c][nH]n1 + O=[C]O; 475
O-H: COc1cc(C([O])=O)[nH]n1 + [H]; 469
C-O: COc1cc([C]=O)[nH]n1 + [OH]; 463
C-O: C[O] + O=C(O)c1c[c]n[nH]1; 453
N-H: COC1=N[N]C(C(=O)O)=C1 + [H]; 424
C-H: [CH2]Oc1cc(C(=O)O)[nH]n1 + [H]; 414
C-O: [CH3] + [O]c1cc(C(=O)O)[nH]n1; 280

## C#Cc1cc(C(C)=O)on1

C-C: [C]#C + CC(=O)c1c[c]no1; 594
C-H: [C]#Cc1cc(C(C)=O)on1 + [H]; 562
C-H: C#Cc1[c]c(C(C)=O)on1 + [H]; 516
C-C: C#Cc1c[c]on1 + C[C]=O; 432
C-H: C#Cc1cc(C([CH2])=O)on1 + [H]; 401
C-C: C#Cc1cc([C]=O)on1 + [CH3]; 373